Isomers (computed, isolated molecules, 298.15 K):

C11H17BN6O4 (±4 kJ/mol):

isomer                                                     ΔH relative to the lowest isomer listed (kJ/mol)
C[C@@]1(B(O)O)CC[C@@H](/N=N/[C@@H](O)c2nnoc2C#N)[C@]1(C)N  164.0
CC(C)[C@@]1(C(=O)n2ncnn2)C[C@H](O)N[C@@H](C#N)[C@H]1B(O)O  0.0

C20H35N3 (±1.4 kJ/mol):

isomer                                                         ΔH relative to the lowest isomer listed (kJ/mol)
CC(C)[C@@H]1CCC[C@@H]2CC[C@H]([C@H](C)c3ccn[nH]3)[C@@]21CCCN   35.2
CC(C)[C@@H]1CCC[C@H]2CC[C@@H]([C@@H](C)c3ccn[nH]3)[C@]21CCCN   17.1
CC(C)[C@@H]1CCC[C@@H]2CC[C@H]([C@@H](C)c3ccn[nH]3)[C@@]21CCCN  13.9
CC(C)[C@@H]1CCC[C@@H]2CC[C@H]([C@H](C)c3ccn[nH]3)[C@]21CCCN    0.0

C6H10O4 (±1.9 kJ/mol):

isomer                      ΔH relative to the lowest isomer listed (kJ/mol)
O=CCCCCC(=O)OO              314.3
CO[C@@H]1CO[C@H](C(=O)O)C1  120.9
O=C(O)CC(=O)CCCO            53.6
CC(=O)C[C@@H](O)CC(=O)O     22.3
COC(=O)C[C@@H](C)C(=O)O     0.0

C11H20O3 (±1 kJ/mol):

isomer                            ΔH relative to the lowest isomer listed (kJ/mol)
CC(=O)[C@@]1(C)CCC[C@@H](CCO)CO1  0.9
CC(=O)[C@@]1(C)CCC[C@H](CCO)CO1   0.0

C7H15NO3S (±0.9 kJ/mol):

isomer                            ΔH relative to the lowest isomer listed (kJ/mol)
CNS(=O)(=O)[C@@H]1CC[C@@H](CO)C1  7.8
CNS(=O)(=O)[C@@H]1CC[C@H](CO)C1   0.0

C6H11NO4 (±0.9 kJ/mol):

isomer                              ΔH relative to the lowest isomer listed (kJ/mol)
O=[N+]([O-])[C@@H]1CC[C@@H](CO)OC1  3.1
O=[N+]([O-])[C@@H]1CC[C@H](CO)OC1   0.0

C6H9NO2 (±0.8 kJ/mol):

isomer                   ΔH relative to the lowest isomer listed (kJ/mol)
CC(=O)[C@@H](C=O)/C=C/N  11.4
CC(=O)[C@@H](C=O)/C=C\N  0.0

C20H24N2O (±4 kJ/mol):

isomer                                            ΔH relative to the lowest isomer listed (kJ/mol)
O=C(Nc1ccnc2ccccc12)[C@@H]1CC[C@H]2CCC[C@H]2CC1   67.7
O=C(Nc1cccc2ccccc12)[C@@H]1CC[C@H]2CNCC[C@@H]2C1  51.9
O=C(Nc1cc2ccccc2cn1)[C@@H]1CC[C@H]2CCCC[C@@H]2C1  0.0